Calculated geometry (gas phase, Å, at the energy minimum):

17
C7H8O2
H 2.66 -0.02 0.16
C 1.90 -0.79 0.01
O 0.92 0.59 -1.61
C -1.78 0.45 -0.39
C -1.94 1.91 -0.39
H 0.08 0.98 -1.91
H 2.27 -1.44 -0.78
C 1.73 -1.55 1.24
H -0.65 -0.84 0.97
H 1.50 -2.73 3.16
C 0.65 -0.12 -0.49
O -1.68 1.22 -1.62
C -0.56 -0.22 0.09
H -2.92 2.35 -0.32
C 1.61 -2.18 2.26
H -1.11 2.51 -0.03
H -2.69 -0.13 -0.34

Structure: C#CC/C(O)=C/[C@H]1CO1

17
C7H8O2
C 1.22 0.05 -0.28
C -1.41 -0.57 1.19
C -0.15 0.55 -0.67
H -2.20 0.72 -0.40
H 0.66 1.64 -1.99
C 2.24 1.06 -0.56
H -1.65 -0.06 2.12
H -2.37 -2.43 1.91
H 3.77 2.65 -1.09
C 3.04 1.91 -0.86
O -0.48 -1.64 1.36
C -1.84 -1.97 1.09
C -1.29 0.28 -0.02
H 1.24 -0.23 0.77
H 1.45 -0.85 -0.86
H -2.01 -2.39 0.11
O -0.22 1.28 -1.81

Structure: C#CC/C(O)=C\[C@H]1CO1

29
C10H16OS2
C 0.75 -1.08 -2.55
S 0.55 3.08 0.15
H -1.22 1.79 1.14
H 2.67 2.38 0.85
C -1.19 -1.60 1.28
C 0.08 -0.74 1.27
H -3.29 -1.47 0.78
H -1.37 -1.95 2.30
H -0.29 -1.04 -2.88
C -0.67 0.72 -0.67
C 1.71 1.88 0.84
H 1.22 -0.13 -2.81
H 1.44 1.68 1.88
C 0.79 -1.33 -1.06
H 1.26 -1.90 -3.05
H 2.52 -0.06 0.44
C 1.78 0.61 0.01
H -0.41 1.02 -1.69
H 0.91 -1.35 1.62
H -2.64 0.00 1.49
H 2.13 0.89 -0.99
C 0.45 -0.17 -0.10
H -0.04 0.08 1.98
C -0.91 2.00 0.12
H -1.70 2.58 -0.35
S -2.22 -0.20 -0.87
C -2.41 -0.83 0.82
H -1.05 -2.47 0.65
O 1.14 -2.40 -0.62

Structure: CC(=O)[C@]12CCCS[C@H]1CSCC2

29
C10H16OS2
H -0.15 -1.62 -1.30
S 0.68 -2.32 0.81
H 1.91 1.80 -1.42
C 0.77 0.94 0.86
H -2.69 -1.06 1.78
C -0.14 1.11 -1.42
C -1.63 -0.99 1.50
H -0.48 2.69 1.02
H 1.06 2.04 -2.95
H -1.17 -3.02 2.08
H 2.67 -0.75 -0.61
H 0.85 2.58 2.19
H 2.18 -2.14 -1.59
H -2.06 -0.48 -0.53
C 1.19 1.36 -2.11
H -0.83 0.65 -2.14
C 0.55 -1.17 -0.60
H -0.59 2.06 -1.13
C -1.50 -0.05 0.30
C -0.06 0.19 -0.19
H -1.63 -2.84 0.38
S 1.88 -0.16 -2.80
H -0.61 1.59 2.38
H -1.10 -0.58 2.37
O 1.96 0.73 1.01
H -1.97 0.91 0.52
C -1.08 -2.37 1.21
C 1.91 -1.13 -1.28
C 0.09 2.02 1.66

Structure: CC(=O)[C@]12CCCS[C@@H]1CSCC2

24
C6H14O2SSi
H 3.99 -1.04 0.16
H 1.75 0.86 2.71
H -1.84 -1.09 0.49
C -2.78 -0.50 -1.40
H -3.77 -0.82 -1.09
H -2.64 -0.76 -2.45
O 0.66 -1.45 1.33
H -2.88 1.37 -0.27
H 2.45 -0.65 -0.68
Si -0.12 1.41 0.57
O 1.53 1.25 0.69
H 2.86 -2.35 -0.29
C 2.19 0.63 1.74
H 3.25 0.91 1.75
C -2.37 0.96 -1.15
H -0.73 1.13 1.89
C -1.57 -0.95 -0.56
C 2.94 -1.31 0.03
S 2.10 -1.19 1.60
H -0.32 0.44 -1.69
H -1.00 -1.81 -0.88
C -0.94 0.45 -0.78
H -2.46 1.68 -1.96
H -0.31 2.84 0.25

Structure: C[S@](=O)CO[SiH2]C1CCC1